Computed enthalpies of isomers (isolated molecules, 298.15 K, machine-learned potential, ±0.01 eV)

C13H19NS

isomer                                relative enthalpy (eV)
CS[C@@H]1CC[C@@H](N)C[C@H]1c1ccccc1   0.015
CS[C@@H]1CC[C@@H](N)C[C@@H]1c1ccccc1  0.013
CS[C@@H]1CC[C@H](N)C[C@H]1c1ccccc1    0.001
CS[C@@H]1CC[C@H](N)C[C@@H]1c1ccccc1   0.000

C5H7F3N2O3

isomer                            relative enthalpy (eV)
NCC(=O)N[C@@H]1O[C@H]1OC(F)(F)F   0.051
NCC(=O)N[C@@H]1O[C@@H]1OC(F)(F)F  0.000

C7H14O2

isomer                     relative enthalpy (eV)
CC(C)[C@@H]1C[C@@H](O)CO1  0.001
CC(C)[C@@H]1C[C@H](O)CO1   0.000

C10H20N2

isomer                                  relative enthalpy (eV)
CC[C@@H]1C[C@@H]2CNC[C@@H]2[C@@H](N)C1  0.110
CC[C@@H]1C[C@H]2CNC[C@@H]2[C@@H](N)C1   0.082
CC[C@@H]1C[C@@H]2CNC[C@H]2[C@@H](N)C1   0.067
CC[C@@H]1C[C@@H]2CNC[C@H]2[C@H](N)C1    0.000